Electron affinities of radicals (computed, gas phase, 298.15 K, machine-learned potential, ±1.9 kJ/mol):

radical,anion,electron affinity (kJ/mol)
C[Si](C)(C)C[CH]C#N,C[Si](C)(C)C[CH-]C#N,128